**Calculated geometry and vibrations (gas phase, Å, at the energy minimum)**

**CC(C)(C)BC[N+](=O)[O-], C5H12BNO2**

21
C5H12BNO2
C 1.55 0.66 -0.58
C 0.04 0.74 -0.34
C -0.64 1.44 -1.52
C -0.22 1.56 0.94
B -0.64 -0.62 0.01
C 0.20 -1.83 0.57
N -0.67 -2.94 1.01
O -0.95 -3.80 0.19
O -1.08 -2.91 2.16
H 1.96 1.66 -0.73
H 1.78 0.08 -1.47
H 2.08 0.21 0.26
H -1.71 1.53 -1.35
H -0.48 0.90 -2.45
H -0.23 2.45 -1.64
H 0.21 2.56 0.81
H 0.25 1.11 1.82
H -1.28 1.67 1.14
H -1.83 -0.73 -0.07
H 0.86 -2.22 -0.20
H 0.80 -1.53 1.43

Harmonic vibrations (cm^-1): 33, 44, 78, 122, 196, 213, 259, 261, 284, 306, 366, 381, 446, 453, 589, 668, 709, 786, 886, 945, 953, 959, 963, 966, 976, 1024, 1051, 1126, 1201, 1208, 1250, 1276, 1349, 1394, 1405, 1418, 1425, 1430, 1489, 1491, 1492, 1510, 1514, 1525, 1608, 2630, 3017, 3018, 3021, 3069, 3089, 3090, 3092, 3098, 3106, 3110, 3133
Zero-point energy: 109.4 kcal/mol
Entropy at 298.15 K (vibrations below 60 cm^-1 counted as 60): 430.4 J/(mol K)
Rotational constants (GHz): 3.147, 0.758, 0.730

**CC(=O)OCC(=O)CC(=O)O, C6H8O5**

19
C6H8O5
C -1.99 -1.72 0.11
C -1.16 -0.84 -0.77
O -0.60 -1.16 -1.79
O -1.07 0.41 -0.25
C -0.29 1.33 -1.02
C 1.21 1.13 -0.90
O 1.94 1.81 -1.57
C 1.74 0.07 0.05
C 1.11 0.09 1.41
O 0.75 -0.88 2.03
O 1.00 1.34 1.88
H -1.46 -1.87 1.05
H -2.94 -1.24 0.32
H -2.14 -2.67 -0.39
H -0.56 1.27 -2.07
H -0.53 2.31 -0.63
H 2.81 0.25 0.16
H 1.59 -0.92 -0.39
H 0.59 1.28 2.75

Harmonic vibrations (cm^-1): 43, 56, 77, 91, 114, 124, 146, 266, 297, 356, 415, 453, 487, 531, 561, 612, 625, 688, 700, 794, 861, 889, 939, 1005, 1036, 1079, 1102, 1160, 1208, 1254, 1279, 1296, 1316, 1379, 1381, 1413, 1454, 1459, 1483, 1488, 1783, 1806, 1825, 3063, 3083, 3093, 3142, 3144, 3157, 3185, 3771
Zero-point energy: 90.0 kcal/mol
Entropy at 298.15 K (vibrations below 60 cm^-1 counted as 60): 448.2 J/(mol K)
Rotational constants (GHz): 1.363, 1.075, 0.746